## Addition of bromine to the C=C bond with BrBr by substituent (calculated, isolated molecules, 298.15 K, machine-learned potential, ±3 kJ/mol)

{"substituent": "phenoxy", "molecule": "C=CC(OC(=O)COc1ccccc1)C1CCC1", "product": "O=C(COc1ccccc1)OC(C(Br)CBr)C1CCC1", "reaction_enthalpy_kj_per_mol": -124.2}
{"substituent": "benzyl", "molecule": "C=CC(OC(=O)CCc1ccccc1)C1CCC1", "product": "O=C(CCc1ccccc1)OC(C(Br)CBr)C1CCC1", "reaction_enthalpy_kj_per_mol": -123.9}
{"substituent": "acetyl", "molecule": "C=CC(OC(=O)CC(C)=O)C1CCC1", "product": "CC(=O)CC(=O)OC(C(Br)CBr)C1CCC1", "reaction_enthalpy_kj_per_mol": -120.4}
{"substituent": "H", "molecule": "C=CC(OC(C)=O)C1CCC1", "product": "CC(=O)OC(C(Br)CBr)C1CCC1", "reaction_enthalpy_kj_per_mol": -120.3}
{"substituent": "cyanomethyl", "molecule": "C=CC(OC(=O)CCC#N)C1CCC1", "product": "N#CCCC(=O)OC(C(Br)CBr)C1CCC1", "reaction_enthalpy_kj_per_mol": -120.2}
{"substituent": "ethyl", "molecule": "C=CC(OC(=O)CCC)C1CCC1", "product": "CCCC(=O)OC(C(Br)CBr)C1CCC1", "reaction_enthalpy_kj_per_mol": -118.4}
{"substituent": "4-methylphenyl", "molecule": "C=CC(OC(=O)Cc1ccc(C)cc1)C1CCC1", "product": "Cc1ccc(CC(=O)OC(C(Br)CBr)C2CCC2)cc1", "reaction_enthalpy_kj_per_mol": -116.4}
{"substituent": "nitro", "molecule": "C=CC(OC(=O)C[N+](=O)[O-])C1CCC1", "product": "O=C(C[N+](=O)[O-])OC(C(Br)CBr)C1CCC1", "reaction_enthalpy_kj_per_mol": -113.2}